## Computed bonds broken and formed (isolated molecules, 298.15 K, bond dissociation enthalpies in kJ/mol, ±2 kJ/mol)

O=C1CCCCN1CO + ammonia, N -> NCN1CCCCC1=O + water, O; broken C-O in O=C1CCCCN1CO 388.8, N-H in ammonia, N 448.6; formed C-N in NCN1CCCCC1=O 344.7, O-H in water, O 496.4; ΔH 837.4 - 841.1 = -3.7 kJ/mol